# Conformers of NC[C@@H]1CN[C@H]2CCC[C@]2(Oc2ccc3cnccc3c2)C1 (computed, isolated molecules, atoms numbered as in the SMILES, hydrogens last, ±0.004 eV)

conformer,shape,relative energy (eV)
1,H23-N1-C2-C3 172°; N1-C2-C3-C4 -63°; C9-C10-O11-C12 -70°; C10-O11-C12-C13 -178°; C2 on C3 equatorial; C7 on C6 equatorial; C9 on C10 equatorial; O11 on C10 axial,0.000
2,H23-N1-C2-C3 170°; N1-C2-C3-C4 -173°; C9-C10-O11-C12 -70°; C10-O11-C12-C13 -177°; C2 on C3 equatorial; C7 on C6 equatorial; C9 on C10 equatorial; O11 on C10 axial,0.030
3,H23-N1-C2-C3 166°; N1-C2-C3-C4 -174°; C9-C10-O11-C12 -60°; C10-O11-C12-C13 -82°; C2 on C3 equatorial; C7 on C6 equatorial; C9 on C10 equatorial; O11 on C10 axial,0.055
4,H23-N1-C2-C3 80°; N1-C2-C3-C4 65°; C9-C10-O11-C12 -69°; C10-O11-C12-C13 0°; C2 on C3 equatorial; C7 on C6 equatorial; C9 on C10 equatorial; O11 on C10 axial,0.090